Reaction energies, calculated (isolated molecules, 298.15 K, ±0.5 to 1.3 kcal/mol)

reaction: type | heat of reaction (kcal/mol) | Gibbs energy of reaction (kcal/mol) | log10 K
- COC(C)(O)c1cccc(Nc2ccccc2P(C)C)c1 -> CC(=O)c1cccc(Nc2ccccc2P(C)C)c1 + CO (methanol): reverse of the addition of methanol to the carbonyl group | 7.0 | -6.5 | 4.8
- CC(O)C=Cc1ccc([N+](=O)[O-])cc1 + O=C=O (carbon dioxide) -> O=C(O)CC(O)C=Cc1ccc([N+](=O)[O-])cc1: reverse of the loss of carbon dioxide | 6.2 | 18.0 | -13.2
- C=Cc1c(C(C)=O)sc(CCCc2cnc3cc([N+](=O)[O-])ccc3n2)c1N + O (water) -> C=Cc1c(C(C)=O)sc(CCCc2cnc3ccccc3n2)c1N + O[N+](=O)[O-] (nitric acid): reverse of the nitration of the aromatic ring with nitric acid | 27.6 | 26.0 | -19.1
- CC(C)(Cl)C1=NNCC1 -> C=C(C)C1=NNCC1 + Cl (hydrogen chloride): reverse of the addition of hydrogen chloride to the C=C bond | 12.9 | 2.0 | -1.5
- CC(Cl)c1cccc(OCS(C)(=O)=O)c1 -> C=Cc1cccc(OCS(C)(=O)=O)c1 + Cl (hydrogen chloride): reverse of the addition of hydrogen chloride to the C=C bond | 14.4 | 3.4 | -2.5
- CC#N (acetonitrile) + O=C(NCBr)c1ccccc1 -> N#CC(Br)NC(=O)c1ccccc1 + C (methane): reverse of the exchange of groups with methane | 4.7 | 6.1 | -4.5
- O=P(O)(O)O (phosphoric acid) + OC=CC1CCC1 -> O=P(O)(O)OC=CC1CCC1 + O (water): reverse of the hydrolysis of the phosphate | 0.4 | 1.3 | -0.9
- CC(=O)OC1C=C1 + Br (hydrogen bromide) -> CC(=O)OC1CC1Br: reverse of the loss of hydrogen bromide | -33.7 | -22.6 | 16.5